Calculated reaction thermochemistry (gas phase, 298.15 K, ±1.8 to 4 kJ/mol)

reaction	type	heat of reaction (kJ/mol)
COc1cccc(CCCc2ccccc2)c1 + C → CCCc1cccc(OC)c1 + Cc1ccccc1	exchange of groups with methane	17.2
COc1cccc(CCCc2ccccc2)c1 + ClCl → COc1cccc(CCCc2cccc(Cl)c2)c1 + Cl	chlorination of the aromatic ring	-127.4
COc1cccc(CCCc2ccccc2)c1 + ClCl → COc1cc(Cl)cc(CCCc2ccccc2)c1 + Cl	chlorination of the aromatic ring	-124.5
COc1cccc(CCCc2ccccc2)c1 + O[N+](=O)[O-] → COc1cccc(CCCc2ccc([N+](=O)[O-])cc2)c1 + O	nitration of the aromatic ring with nitric acid	-130.3
NCNS(=O)(=O)CCl + ClCl → NCNS(=O)(=O)C(Cl)Cl + Cl	chlorination of a saturated carbon	-96.7
NCNS(=O)(=O)CCl + ClCl → NC(Cl)NS(=O)(=O)CCl + Cl	chlorination of a saturated carbon	-131.2
NCNS(=O)(=O)CCl + O → NCNS(=O)(=O)CO + Cl	exchange of chlorine for hydroxyl	6.0
C=CCC1CC1 + [H][H] → CCCC1CC1	hydrogenation of the C=C bond	-126.2
C=CCC1CC1 + C → C=C + CCC1CC1	exchange of groups with methane	21.0
C=CCC1CC1 + Br → CC(Br)CC1CC1	addition of hydrogen bromide to the C=C bond	-84.4
C=CCC1CC1 + ClCl → C=CC(Cl)C1CC1 + Cl	chlorination of a saturated carbon	-128.5
C=CC(C#N)SC#N + [H][H] → CCC(C#N)SC#N	hydrogenation of the C=C bond	-134.6
C=CC(C#N)SC#N + C → C=CCSC#N + CC#N	exchange of groups with methane	-19.2
C=CC(C#N)SC#N + Br → N#CSC(C#N)CCBr	addition of hydrogen bromide to the C=C bond	-75.2
C=CC(C#N)SC#N + C=CC=C → N#CSC(C#N)C1CC=CCC1	Diels-Alder reaction with 1,3-butadiene	-175.6
NCc1ccc(CN)nc1 + C → CN + Cc1ccc(CN)nc1	exchange of groups with methane	15.4
NCc1ccc(CN)nc1 + O[N+](=O)[O-] → NCc1cnc(CN)c([N+](=O)[O-])c1 + O	nitration of the aromatic ring with nitric acid	-115.1
NCc1ccc(CN)nc1 + ClCl → NCc1cnc(CN)c(Cl)c1 + Cl	chlorination of the aromatic ring	-122.9
NCc1ccc(CN)nc1 + ClCl → NCc1cc(Cl)c(CN)cn1 + Cl	chlorination of the aromatic ring	-127.8
O=C(COc1ccccc1)OC[N+](=O)[O-] + ClCl → O=C(COc1ccccc1Cl)OC[N+](=O)[O-] + Cl	chlorination of the aromatic ring	-112.9
O=C(COc1ccccc1)OC[N+](=O)[O-] + O[N+](=O)[O-] → O=C(COc1cccc([N+](=O)[O-])c1)OC[N+](=O)[O-] + O	nitration of the aromatic ring with nitric acid	-126.2
O=C(COc1ccccc1)OC[N+](=O)[O-] + ClCl → O=C(COc1ccc(Cl)cc1)OC[N+](=O)[O-] + Cl	chlorination of the aromatic ring	-120.9
O=C(COc1ccccc1)OC[N+](=O)[O-] + 3 [H][H] → NCOC(=O)COc1ccccc1 + 2 O	reduction of the nitro group with hydrogen	-464.6